Computed conformers (gas phase, atoms numbered as in the SMILES, hydrogens last, ±0.004 eV)

O=C(/C=C/c1ccncc1)CO

conformer	shape	energy above the lowest (eV)
1	O1-C2-C3-C4 -3°; C3-C4-C5-C6 168°; O1-C2-C11-O12 0°; C2-C11-O12-H21 0°; hydrogen bond O12-H···O1 2.03 Å	0.000
2	O1-C2-C3-C4 -179°; C3-C4-C5-C6 175°; O1-C2-C11-O12 0°; C2-C11-O12-H21 0°; hydrogen bond O12-H···O1 1.99 Å	0.012
3	O1-C2-C3-C4 -1°; C3-C4-C5-C6 177°; O1-C2-C11-O12 177°; C2-C11-O12-H21 -179°	0.157
4	O1-C2-C3-C4 4°; C3-C4-C5-C6 -174°; O1-C2-C11-O12 -157°; C2-C11-O12-H21 77°	0.160

O=C(/C=C\c1ccncc1)CO

conformer	shape	energy above the lowest (eV)
1	O1-C2-C3-C4 10°; C3-C4-C5-C6 168°; O1-C2-C11-O12 -1°; C2-C11-O12-H21 1°; hydrogen bond O12-H···O1 2.01 Å	0.000
2	O1-C2-C3-C4 123°; C3-C4-C5-C6 147°; O1-C2-C11-O12 -11°; C2-C11-O12-H21 12°; hydrogen bond O12-H···O1 2.05 Å	0.006
3	O1-C2-C3-C4 -178°; C3-C4-C5-C6 102°; O1-C2-C11-O12 2°; C2-C11-O12-H21 -2°; hydrogen bond O12-H···O1 1.98 Å	0.030
4	O1-C2-C3-C4 -132°; C3-C4-C5-C6 42°; O1-C2-C11-O12 -161°; C2-C11-O12-H21 -79°	0.153

CC(=O)N[C@@H]1CCC[C@H]([N+](=O)[O-])O1

conformer	shape	energy above the lowest (eV)
1	C1-C2-N4-C5 -172°; C2-N4-C5-C6 -82°; C8-C9-N10-O11 67°; hydrogen bond N4-H···O12 1.97 Å	0.000
2	C1-C2-N4-C5 -167°; C2-N4-C5-C6 -149°; C8-C9-N10-O11 78°; N4 on C5 equatorial; N10 on C9 equatorial	0.065
3	C1-C2-N4-C5 -170°; C2-N4-C5-C6 -138°; C8-C9-N10-O11 68°; hydrogen bond N4-H···O12 2.19 Å	0.070
4	C1-C2-N4-C5 -177°; C2-N4-C5-C6 -90°; C8-C9-N10-O11 79°; N4 on C5 equatorial; N10 on C9 equatorial	0.099
5	C1-C2-N4-C5 -172°; C2-N4-C5-C6 -74°; C8-C9-N10-O11 -96°; hydrogen bond N4-H···O11 2.01 Å	0.123

CC(=O)O[C@@H](C[S@](C)=O)[N+](=O)[O-]

conformer	shape	energy above the lowest (eV)
1	C1-C2-O4-C5 177°; C2-O4-C5-C6 169°; O4-C5-C6-S7 -78°; C5-C6-S7-C8 84°; O4-C5-N10-O11 172°	0.000
2	C1-C2-O4-C5 -179°; C2-O4-C5-C6 159°; O4-C5-C6-S7 -81°; C5-C6-S7-C8 177°; O4-C5-N10-O11 179°	0.038
3	C1-C2-O4-C5 178°; C2-O4-C5-C6 171°; O4-C5-C6-S7 -163°; C5-C6-S7-C8 170°; O4-C5-N10-O11 167°	0.050
4	C1-C2-O4-C5 176°; C2-O4-C5-C6 167°; O4-C5-C6-S7 -72°; C5-C6-S7-C8 -81°; O4-C5-N10-O11 172°	0.064
5	C1-C2-O4-C5 175°; C2-O4-C5-C6 166°; O4-C5-C6-S7 71°; C5-C6-S7-C8 -77°; O4-C5-N10-O11 173°	0.075

C[C@@H](c1ccccc1)c1ccc(C(F)(F)F)cc1

conformer	shape	energy above the lowest (eV)
1	C1-C2-C3-C4 -169°; C1-C2-C9-C10 97°; C11-C12-C13-F14 -22°	0.000
2	C1-C2-C3-C4 -170°; C1-C2-C9-C10 101°; C11-C12-C13-F14 116°	0.001
3	C1-C2-C3-C4 16°; C1-C2-C9-C10 108°; C11-C12-C13-F14 153°	0.005

CCNC(=O)c1c(C)csc1[N+](=O)[O-]

conformer	shape	energy above the lowest (eV)
1	C1-C2-N3-C4 77°; C2-N3-C4-O5 13°; N3-C4-C6-C7 -114°; S10-C11-N12-O13 -179°	0.000
2	C1-C2-N3-C4 178°; C2-N3-C4-O5 -12°; N3-C4-C6-C7 119°; S10-C11-N12-O13 2°	0.029
3	C1-C2-N3-C4 83°; C2-N3-C4-O5 -10°; N3-C4-C6-C7 115°; S10-C11-N12-O13 179°	0.030
4	C1-C2-N3-C4 147°; C2-N3-C4-O5 170°; N3-C4-C6-C7 -105°; S10-C11-N12-O13 0°	0.097
5	C1-C2-N3-C4 120°; C2-N3-C4-O5 -173°; N3-C4-C6-C7 101°; S10-C11-N12-O13 -177°	0.102